# Bond lengths and angles (calculated, isolated molecules, atoms numbered as in the SMILES, hydrogens last)

## CCc1ccc(F)[nH]1

bond: length (Å)
- C1-C2: 1.528
- C2-C3: 1.490
- C3:C4: 1.370
- C4:C5: 1.433
- C5:C6: 1.359
- C6-F7: 1.329
- C6:N8: 1.360
- N8:C3: 1.383

angle: value (degrees)
- C1-C2-C3: 113.4
- C2-C3-C4: 131.5
- C2-C3-N8: 121.6
- C4-C3-N8: 107.0
- C3-C4-C5: 108.8
- C4-C5-C6: 105.1
- C5-C6-F7: 130.8
- C5-C6-N8: 110.5
- F7-C6-N8: 118.7
- C6-N8-C3: 108.6

## CCc1ccc(NC(C)=O)[nH]1

bond: length (Å)
- C1-C2: 1.528
- C2-C3: 1.490
- C3:C4: 1.373
- C4:C5: 1.426
- C5:C6: 1.372
- C6-N7: 1.399
- N7-C8: 1.359
- C8-C9: 1.506
- C8=O10: 1.224
- C6:N11: 1.362
- N11:C3: 1.376

angle: value (degrees)
- C1-C2-C3: 113.2
- C2-C3-C4: 131.4
- C2-C3-N11: 121.3
- C4-C3-N11: 107.3
- C3-C4-C5: 108.2
- C4-C5-C6: 106.0
- C5-C6-N7: 129.2
- C5-C6-N11: 109.1
- N7-C6-N11: 121.7
- C6-N7-C8: 125.8
- N7-C8-C9: 115.5
- N7-C8-O10: 122.9
- C9-C8-O10: 121.6
- C6-N11-C3: 109.4

## CCc1ccc(S(C)(=O)=O)[nH]1

bond: length (Å)
- C1-C2: 1.528
- C2-C3: 1.491
- C3:C4: 1.383
- C4:C5: 1.415
- C5:C6: 1.376
- C6-S7: 1.730
- S7-C8: 1.766
- S7=O9: 1.430
- S7=O10: 1.438
- C6:N11: 1.371
- N11:C3: 1.363

angle: value (degrees)
- C1-C2-C3: 112.9
- C2-C3-C4: 130.6
- C2-C3-N11: 122.0
- C4-C3-N11: 107.4
- C3-C4-C5: 108.1
- C4-C5-C6: 106.4
- C5-C6-S7: 131.8
- C5-C6-N11: 108.5
- S7-C6-N11: 119.7
- C6-S7-C8: 104.7
- C6-S7-O9: 109.0
- C6-S7-O10: 105.9
- C8-S7-O9: 107.4
- C8-S7-O10: 107.4